## Geometry, calculated (gas phase, Å, at the energy minimum)

### CSc1ncccn1, C5H6N2S

Rotational constants (GHz): 4.424, 1.287, 1.003

14
C5H6N2S
H 1.1863 -2.1292 -1.4814
C 0.7916 1.4596 0.1179
N 0.4865 0.2681 -0.4045
H 1.5586 2.0223 -0.3983
H 0.4302 2.9217 1.6619
C 0.1451 -2.1570 -1.7866
H -0.0901 -3.1262 -2.2204
C 0.1741 1.9580 1.2511
H -1.3243 1.4571 2.7234
S -0.9377 -1.9903 -0.3621
C -0.7941 1.1467 1.8322
N -1.1222 -0.0419 1.3388
H -0.0456 -1.3699 -2.5088
C -0.4584 -0.4189 0.2367

### C[Si](C)(C)c1ccnc(-c2ccc(N)cc2)n1, C13H17N3Si

Rotational constants (GHz): 0.911, 0.205, 0.177

34
C13H17N3Si
C 3.3963 -0.0074 2.9427
C -2.6131 -0.0007 -3.8560
H 2.6735 0.0240 -3.0937
C 3.0178 -0.0037 1.6107
C 1.0820 -0.0211 3.5964
Si -2.2843 -0.0247 -2.0180
H -3.6859 -0.0080 -4.0538
H 2.1266 0.2797 5.9395
H 3.7287 0.2910 5.4863
H -0.3372 -0.0224 1.9909
H -2.7429 1.4834 -0.1304
H 0.2675 0.0059 -3.7931
H -2.1978 0.8935 -4.3231
H 0.3254 -0.0339 4.3706
C 1.2687 -0.0039 -0.1707
H -4.0436 -1.6278 -1.3338
H -2.5830 2.4022 -1.6272
C 2.4327 -0.0136 3.9547
H -2.5358 -2.4671 -1.7069
N 2.8116 -0.0748 5.2938
N 2.2522 0.0089 -1.0859
H 3.7658 0.0037 0.8319
C 0.7079 -0.0181 2.2630
C -0.4163 -0.0093 -1.7389
H 4.4462 -0.0098 3.2067
C 0.5436 0.0040 -2.7484
N -0.0417 -0.0124 -0.4454
H -2.1807 -0.8722 -4.3500
C 1.6685 -0.0088 1.2491
C -2.9901 1.4888 -1.1923
H -2.7049 -1.6035 -0.1787
C 1.8763 0.0133 -2.3599
H -4.0760 1.5218 -1.2913
C -2.9579 -1.5771 -1.2389

### C[Si](C)(C)c1ccnc(-c2ccco2)n1, C11H14N2OSi

Rotational constants (GHz): 1.053, 0.309, 0.258

29
C11H14N2OSi
H 2.9766 -1.4149 2.3166
C -0.0338 2.6122 -4.2833
C -0.8099 1.2020 -0.9856
H -0.3283 -3.3151 0.3300
H -3.2739 1.7962 1.0260
C 2.2790 -0.6910 1.8929
C 0.6632 -2.8938 0.4989
N -0.0748 0.2829 -0.3591
H 2.2413 0.1714 2.5592
C -0.1648 -1.9224 3.2992
C -1.6719 0.3958 1.3986
H 2.6715 -0.3581 0.9318
H -0.2320 -1.0693 3.9760
C 0.9624 1.7288 -4.0162
H 1.3039 -3.6834 0.8942
C -2.3594 1.3489 0.6556
H -2.0353 0.0791 2.3658
C -0.9044 2.5717 -3.1551
H -1.1667 -2.3351 3.1715
H 0.4446 -2.6833 3.7892
H -1.8078 3.1280 -2.9851
C -0.5058 -0.1317 0.8510
O 0.7788 1.1411 -2.8101
H 1.0635 -2.5762 -0.4642
H 1.8354 1.4183 -4.5595
Si 0.5905 -1.4409 1.6610
C -0.3648 1.6640 -2.2934
H -0.1328 3.2122 -5.1700
N -1.9445 1.7628 -0.5357

### C[Si](C)(C)c1ccnc(C(F)F)n1, C8H12F2N2Si

Rotational constants (GHz): 1.094, 0.432, 0.366

25
C8H12F2N2Si
H -1.9657 1.6238 2.0799
H -3.3255 -1.1678 0.1454
Si -1.1103 -0.4102 0.9375
H -2.8887 0.3731 -0.5963
C 0.3082 0.4612 0.0347
C 2.2682 -0.3626 -2.9370
C 1.7652 0.3704 -1.7176
H -0.7969 0.7759 3.0987
H -1.2594 -2.6565 1.9563
F 1.2797 -0.4538 -3.8602
C -1.6193 0.6384 2.3949
H 0.5348 2.2251 1.2661
C 1.9241 2.1701 -0.3721
F 2.6298 -1.6252 -2.6091
H 3.1197 0.1466 -3.3816
N 2.3806 1.5188 -1.4452
C -0.4701 -2.0694 1.4848
C -2.5009 -0.5971 -0.2841
N 0.7659 -0.1950 -1.0507
H -0.0971 -2.6254 0.6245
H 0.3465 -1.9651 2.1999
H 2.4111 3.1072 -0.1353
H -2.1475 -1.1214 -1.1720
C 0.8850 1.6783 0.4022
H -2.4374 0.1608 2.9362

### C[Si](C)(C)c1ccnc(N)n1, C7H13N3Si

Rotational constants (GHz): 1.671, 0.621, 0.528

24
C7H13N3Si
N 1.8060 -2.7651 -0.0655
H -2.5115 1.8779 1.4478
H 1.0816 2.5797 1.3596
C 2.4783 -1.6419 0.1601
H 2.4444 0.4962 0.4224
Si -0.5564 1.2235 0.0787
H -2.0604 2.2446 -1.6003
N -0.2111 -1.4775 -0.1856
H 3.5493 -1.7477 0.2828
C 0.4802 -2.6221 -0.2173
N -0.2373 -3.7693 -0.3901
C -1.8203 1.0342 1.4340
H -1.3438 0.9712 2.4127
H -0.6604 1.5038 -2.3797
C 0.5615 2.6825 0.4063
C 1.8673 -0.3967 0.2340
H 1.3110 2.7963 -0.3781
C 0.4877 -0.3502 0.0453
H -2.3963 0.1215 1.2806
H -1.1655 -3.6593 -0.7535
H 0.2828 -4.5795 -0.6707
C -1.3912 1.3833 -1.5794
H -1.9776 0.4888 -1.7895
H -0.0184 3.6057 0.4454

### C[Si](C)(C)c1nccc(C2CC2)n1, C10H16N2Si

Rotational constants (GHz): 1.105, 0.470, 0.378

29
C10H16N2Si
H -3.8947 1.0184 2.1833
H -1.0565 -2.4016 -0.7215
H 3.2108 -2.4526 -1.4178
H -1.9686 2.5770 2.4710
H -2.8881 0.0140 1.0243
H 3.0533 -1.6358 0.1384
C -1.7581 1.6074 2.0434
Si 1.0557 -1.2474 -1.2767
N -0.3849 0.4156 0.4616
C 0.9327 2.6462 -0.3433
C -0.6980 1.5933 1.0182
C 0.0015 -2.5969 -0.5462
H 0.1491 -2.6658 0.5317
N 1.2543 1.4801 -0.9062
H 1.0601 -1.9891 -3.6398
H 0.2482 -3.5635 -0.9882
H 1.3502 -0.2499 -3.5097
C -2.9216 0.6551 1.8919
H -2.1711 0.6051 3.9793
C 0.7673 -1.0806 -3.1114
H -0.2844 -0.8898 -3.3279
C -1.9041 0.4095 2.9526
H -0.2853 3.7133 1.0784
H 1.4755 3.5170 -0.6903
H 3.4591 -0.7063 -1.3067
C -0.0414 2.7592 0.6339
H -1.2026 -0.3927 2.7826
C 2.8646 -1.5393 -0.9313
C 0.5769 0.4001 -0.4736